Bonds broken and formed (computed, isolated molecules, 298.15 K, bond dissociation enthalpies in kJ/mol, ±2 kJ/mol)

COCC(=O)OC(=O)CC1CO1 + hydrogen ([H][H]) -> O=COC(=O)CC1CO1 + dimethyl ether (COC)
Broken: C-C in COCC(=O)OC(=O)CC1CO1 357, H-H in hydrogen ([H][H]) 435
Formed: C-H in O=COC(=O)CC1CO1 409, C-H in dimethyl ether (COC) 402
ΔH = 792 - 811 = -19 kJ/mol